Calculated reaction thermochemistry (isolated molecules, 298.15 K, from a machine-learned potential, ±2 kJ/mol):

| reaction | type | reaction enthalpy (kJ/mol) | ΔG (kJ/mol) |
| --- | --- | --- | --- |
| N#CCC=CCl + Br ⇌ N#CCC(Br)CCl | addition of hydrogen bromide to the C=C bond | -73.5 | -27.5 |